**Electron affinities of radicals, calculated (isolated molecules, 298.15 K, from a machine-learned potential, ±0.03 eV)**

radical: anion | electron affinity (eV)
[CH2]C(=O)OCNC(=O)c1cccc(C#N)c1: [CH2-]C(=O)OCNC(=O)c1cccc(C#N)c1 | 2.526
CC(=O)OC[N]C(=O)c1cccc(C#N)c1: CC(=O)OC[N-]C(=O)c1cccc(C#N)c1 | 3.630
[CH2]C(=O)OCNC(=O)c1cccc(C(C)(C)C)c1: [CH2-]C(=O)OCNC(=O)c1cccc(C(C)(C)C)c1 | 2.336
CC(=O)OC[N]C(=O)c1cccc(C(C)(C)C)c1: CC(=O)OC[N-]C(=O)c1cccc(C(C)(C)C)c1 | 3.240
[CH2]C(=O)OCNC(=O)c1cccc(C(C)=O)c1: [CH2-]C(=O)OCNC(=O)c1cccc(C(C)=O)c1 | 2.421
CC(=O)OC[N]C(=O)c1cccc(C(C)=O)c1: CC(=O)OC[N-]C(=O)c1cccc(C(C)=O)c1 | 3.454
[CH2]C(=O)c1cccc(C(=O)NCOC(C)=O)c1: [CH2-]C(=O)c1cccc(C(=O)NCOC(C)=O)c1 | 2.362
[CH2]C(=O)OCNC(=O)c1cccc(C(F)(F)F)c1: [CH2-]C(=O)OCNC(=O)c1cccc(C(F)(F)F)c1 | 2.390
CC(=O)OC[N]C(=O)c1cccc(C(F)(F)F)c1: CC(=O)OC[N-]C(=O)c1cccc(C(F)(F)F)c1 | 3.525
[CH2]C(=O)OCNC(=O)c1cccc(C)c1: [CH2-]C(=O)OCNC(=O)c1cccc(C)c1 | 2.250
CC(=O)OC[N]C(=O)c1cccc(C)c1: CC(=O)OC[N-]C(=O)c1cccc(C)c1 | 3.213
[CH2]C(=O)OCNC(=O)c1cccc(CN)c1: [CH2-]C(=O)OCNC(=O)c1cccc(CN)c1 | 2.294
CC(=O)OC[N]C(=O)c1cccc(CN)c1: CC(=O)OC[N-]C(=O)c1cccc(CN)c1 | 3.306
CC(=O)OCNC(=O)c1cccc(C[NH])c1: CC(=O)OCNC(=O)c1cccc(C[NH-])c1 | 1.234
[CH2]C(=O)OCNC(=O)c1cccc(F)c1: [CH2-]C(=O)OCNC(=O)c1cccc(F)c1 | 2.369
CC(=O)OC[N]C(=O)c1cccc(F)c1: CC(=O)OC[N-]C(=O)c1cccc(F)c1 | 3.400
[CH2]C(=O)OCNC(=O)c1cccc(S(C)(=O)=O)c1: [CH2-]C(=O)OCNC(=O)c1cccc(S(C)(=O)=O)c1 | 2.563
CC(=O)OC[N]C(=O)c1cccc(S(C)(=O)=O)c1: CC(=O)OC[N-]C(=O)c1cccc(S(C)(=O)=O)c1 | 3.585
[CH2]S(=O)(=O)c1cccc(C(=O)NCOC(C)=O)c1: [CH2-]S(=O)(=O)c1cccc(C(=O)NCOC(C)=O)c1 | 2.612